**Calculated conformers of CP(C)[C@H]1CC[C@H]2OCC[C@H]2C1 (gas phase, atoms numbered as in the SMILES, hydrogens last, from a machine-learned potential, ±0.4 kJ/mol)**

conformer: shape | energy above the lowest (kJ/mol)
- 1: C1-P2-C4-C5 70°; P2 on C4 equatorial; O8 on C7 axial; C10 on C11 equatorial | 0.0
- 2: C1-P2-C4-C5 -44°; P2 on C4 equatorial; O8 on C7 axial; C10 on C11 equatorial | 3.2
- 3: C1-P2-C4-C5 180°; P2 on C4 equatorial; O8 on C7 axial; C10 on C11 equatorial | 3.6
- 4: C1-P2-C4-C5 62° | 13.9
- 5: C1-P2-C4-C5 62° | 15.6